Conformers (calculated, isolated molecules, atoms numbered as in the SMILES, hydrogens last, ±0.4 kJ/mol)

CC#CC[C@@H](B(O)O)C(=O)O:

| conformer | shape | energy above the lowest (kJ/mol) |
| --- | --- | --- |
| 1 | C3-C4-C5-B6 63°; C4-C5-B6-O7 -40°; C5-B6-O7-H18 2°; C5-B6-O8-H19 179°; C4-C5-C9-O10 -30° | 0.0 |
| 2 | C3-C4-C5-B6 -59°; C4-C5-B6-O7 -136°; C5-B6-O7-H18 -179°; C5-B6-O8-H19 -3°; C4-C5-C9-O10 12° | 4.9 |
| 3 | C3-C4-C5-B6 179°; C4-C5-B6-O7 82°; C5-B6-O7-H18 4°; C5-B6-O8-H19 -5°; C4-C5-C9-O10 125° | 17.7 |
| 4 | C3-C4-C5-B6 57°; C4-C5-B6-O7 58°; C5-B6-O7-H18 -179°; C5-B6-O8-H19 180°; C4-C5-C9-O10 -2° | 20.7 |
| 5 | C3-C4-C5-B6 171°; C4-C5-B6-O7 -33°; C5-B6-O7-H18 -178°; C5-B6-O8-H19 179°; C4-C5-C9-O10 -39° | 23.0 |

CCO[C@@H]1C[C@@H]2CC[C@@]2(OC2CCCCCCC2)CC[C@@H]1B(O)O:

| conformer | shape | energy above the lowest (kJ/mol) |
| --- | --- | --- |
| 1 | C1-C2-O3-C4 -178°; C2-O3-C4-C5 -67°; C8-C9-O10-C11 66°; C9-O10-C11-C12 121°; C20-C21-B22-O23 86°; hydrogen bond O24-H···O3 1.85 Å | 0.0 |
| 2 | C1-C2-O3-C4 -76°; C2-O3-C4-C5 -66°; C8-C9-O10-C11 68°; C9-O10-C11-C12 114°; C20-C21-B22-O23 91°; hydrogen bond O24-H···O3 1.89 Å | 3.3 |
| 3 | C1-C2-O3-C4 84°; C2-O3-C4-C5 -148°; C8-C9-O10-C11 56°; C9-O10-C11-C12 -116°; C20-C21-B22-O23 -157°; hydrogen bond O23-H···O3 1.92 Å | 3.5 |
| 4 | C1-C2-O3-C4 75°; C2-O3-C4-C5 -93°; C8-C9-O10-C11 65°; C9-O10-C11-C12 123°; C20-C21-B22-O23 -9° | 13.6 |
| 5 | C1-C2-O3-C4 -173°; C2-O3-C4-C5 67°; C8-C9-O10-C11 66°; C9-O10-C11-C12 114°; C20-C21-B22-O23 158° | 35.5 |

CCO[C@@H]1C[C@@H]2CC[C@@]2(OC2CCCCCCC2)CC[C@H]1B(O)O:

| conformer | shape | energy above the lowest (kJ/mol) |
| --- | --- | --- |
| 1 | C1-C2-O3-C4 179°; C2-O3-C4-C5 -84°; C8-C9-O10-C11 69°; C9-O10-C11-C12 -117°; C20-C21-B22-O23 66° | 0.0 |
| 2 | C1-C2-O3-C4 -61°; C2-O3-C4-C5 -63°; C8-C9-O10-C11 69°; C9-O10-C11-C12 -117°; C20-C21-B22-O23 50° | 0.5 |
| 3 | C1-C2-O3-C4 70°; C2-O3-C4-C5 -107°; C8-C9-O10-C11 68°; C9-O10-C11-C12 112°; C20-C21-B22-O23 56° | 2.2 |
| 4 | C1-C2-O3-C4 -84°; C2-O3-C4-C5 -84°; C8-C9-O10-C11 66°; C9-O10-C11-C12 125°; C20-C21-B22-O23 40° | 3.9 |
| 5 | C1-C2-O3-C4 164°; C2-O3-C4-C5 57°; C8-C9-O10-C11 67°; C9-O10-C11-C12 117°; C20-C21-B22-O23 60° | 10.5 |

CCO[C@@H]1C[C@@H]2CC[C@]2(OC2CCCCCCC2)CC[C@H]1B(O)O:

| conformer | shape | energy above the lowest (kJ/mol) |
| --- | --- | --- |
| 1 | C1-C2-O3-C4 178°; C2-O3-C4-C5 -82°; C8-C9-O10-C11 158°; C9-O10-C11-C12 -126°; C20-C21-B22-O23 -16°; hydrogen bond O24-H···O3 1.82 Å | 0.0 |
| 2 | C1-C2-O3-C4 179°; C2-O3-C4-C5 -85°; C8-C9-O10-C11 -63°; C9-O10-C11-C12 -109°; C20-C21-B22-O23 -113° | 1.1 |
| 3 | C1-C2-O3-C4 -168°; C2-O3-C4-C5 -59°; C8-C9-O10-C11 -64°; C9-O10-C11-C12 124°; C20-C21-B22-O23 143° | 12.6 |
| 4 | C1-C2-O3-C4 -85°; C2-O3-C4-C5 -81°; C8-C9-O10-C11 -54°; C9-O10-C11-C12 -105°; C20-C21-B22-O23 65° | 14.5 |
| 5 | C1-C2-O3-C4 172°; C2-O3-C4-C5 -158°; C8-C9-O10-C11 -55°; C9-O10-C11-C12 140°; C20-C21-B22-O23 -56° | 17.7 |

CCO[C@@H]1C[C@H]2CC[C@@]2(OC2CCCCCCC2)CC[C@H]1B(O)O:

| conformer | shape | energy above the lowest (kJ/mol) |
| --- | --- | --- |
| 1 | C1-C2-O3-C4 69°; C2-O3-C4-C5 -104°; C8-C9-O10-C11 64°; C9-O10-C11-C12 -123°; C20-C21-B22-O23 176°; hydrogen bond O23-H···O3 1.89 Å | 0.0 |
| 2 | C1-C2-O3-C4 -86°; C2-O3-C4-C5 -85°; C8-C9-O10-C11 41°; C9-O10-C11-C12 -173°; C20-C21-B22-O23 -107° | 10.6 |
| 3 | C1-C2-O3-C4 -82°; C2-O3-C4-C5 -84°; C8-C9-O10-C11 64°; C9-O10-C11-C12 -123°; C20-C21-B22-O23 -179°; hydrogen bond O23-H···O3 1.90 Å | 15.1 |
| 4 | C1-C2-O3-C4 174°; C2-O3-C4-C5 63°; C8-C9-O10-C11 -162°; C9-O10-C11-C12 -120°; C20-C21-B22-O23 138°; hydrogen bond O23-H···O3 1.82 Å | 17.7 |
| 5 | C1-C2-O3-C4 179°; C2-O3-C4-C5 -84°; C8-C9-O10-C11 60°; C9-O10-C11-C12 -118°; C20-C21-B22-O23 -88° | 18.2 |

N#C[C@@H](CCO)Cc1ccco1:

| conformer | shape | energy above the lowest (kJ/mol) |
| --- | --- | --- |
| 1 | C2-C3-C4-C5 -60°; C3-C4-C5-O6 -61°; C4-C5-O6-H18 174°; C2-C3-C7-C8 175°; C3-C7-C8-C9 118° | 0.0 |
| 2 | C2-C3-C4-C5 -63°; C3-C4-C5-O6 -61°; C4-C5-O6-H18 174°; C2-C3-C7-C8 -66°; C3-C7-C8-C9 87° | 0.4 |
| 3 | C2-C3-C4-C5 52°; C3-C4-C5-O6 68°; C4-C5-O6-H18 -176°; C2-C3-C7-C8 175°; C3-C7-C8-C9 107° | 2.7 |
| 4 | C2-C3-C4-C5 -53°; C3-C4-C5-O6 83°; C4-C5-O6-H18 -67°; C2-C3-C7-C8 176°; C3-C7-C8-C9 119° | 3.6 |
| 5 | C2-C3-C4-C5 57°; C3-C4-C5-O6 63°; C4-C5-O6-H18 46°; C2-C3-C7-C8 177°; C3-C7-C8-C9 -96° | 4.4 |